Bond lengths and angles (calculated, gas phase, atoms numbered as in the SMILES, hydrogens last)

CC[C@@H](Oc1cc(C#CN)on1)[Si](C)(C)C:

bond: length (Å)
C1-C2: 1.523
C2-C3: 1.520
C3-O4: 1.463
O4-C5: 1.329
C5:C6: 1.420
C6:C7: 1.357
C7-C8: 1.412
C8#C9: 1.208
C9-N10: 1.350
C7:O11: 1.355
O11:N12: 1.396
C3-Si13: 1.914
Si13-C14: 1.869
Si13-C15: 1.865
Si13-C16: 1.870
N12:C5: 1.312

angle: value (degrees)
C1-C2-C3: 112.6
C2-C3-O4: 105.1
C2-C3-Si13: 115.7
O4-C3-Si13: 108.8
C3-O4-C5: 116.3
O4-C5-C6: 123.7
O4-C5-N12: 123.9
C6-C5-N12: 112.5
C5-C6-C7: 103.3
C6-C7-C8: 132.4
C6-C7-O11: 110.1
C8-C7-O11: 117.4
C7-C8-C9: 179.0
C8-C9-N10: 176.7

CC[C@@H](Oc1cc(N(C)C)ccc1CO[C@@H](C)C(C)C)C(=O)OC:

bond: length (Å)
C1-C2: 1.522
C2-C3: 1.521
C3-O4: 1.411
O4-C5: 1.370
C5:C6: 1.391
C6:C7: 1.406
C7-N8: 1.387
N8-C9: 1.448
N8-C10: 1.449
C7:C11: 1.403
C11:C12: 1.387
C12:C13: 1.390
C13-C14: 1.503
C14-O15: 1.423
O15-C16: 1.423
C16-C17: 1.520
C16-C18: 1.528
C18-C19: 1.525
C18-C20: 1.524
C3-C21: 1.523
C21=O22: 1.206
C21-O23: 1.332
O23-C24: 1.433
C13:C5: 1.398

angle: value (degrees)
C1-C2-C3: 113.0
C2-C3-O4: 106.3
C2-C3-C21: 110.5
O4-C3-C21: 112.5
C3-O4-C5: 118.4
O4-C5-C6: 122.6
O4-C5-C13: 115.7
C6-C5-C13: 121.7
C5-C6-C7: 120.5
C6-C7-N8: 120.4
C6-C7-C11: 118.1
N8-C7-C11: 121.5
C7-N8-C9: 117.5
C7-N8-C10: 117.9

CC[C@@H](Oc1nnncc1C(C)C)[Si](C)(C)C:

bond: length (Å)
C1-C2: 1.523
C2-C3: 1.519
C3-O4: 1.466
O4-C5: 1.331
C5:N6: 1.326
N6:N7: 1.332
N7:N8: 1.305
N8:C9: 1.347
C9:C10: 1.374
C10-C11: 1.505
C11-C12: 1.529
C11-C13: 1.529
C3-Si14: 1.902
Si14-C15: 1.864
Si14-C16: 1.867
Si14-C17: 1.868
C10:C5: 1.406

angle: value (degrees)
C1-C2-C3: 113.0
C2-C3-O4: 105.7
C2-C3-Si14: 114.4
O4-C3-Si14: 108.6
C3-O4-C5: 119.3
O4-C5-N6: 119.5
O4-C5-C10: 118.1
N6-C5-C10: 122.4
C5-N6-N7: 120.4
N6-N7-N8: 121.3
N7-N8-C9: 118.9
N8-C9-C10: 124.3
C9-C10-C11: 122.4
C9-C10-C5: 112.7

CC[C@@](S)(OC(F)(F)F)[C@](C)(C[Si](C)(C)C)c1nc(O)nc(Cl)n1:

bond: length (Å)
C1-C2: 1.522
C2-C3: 1.532
C3-S4: 1.825
C3-O5: 1.457
O5-C6: 1.336
C6-F7: 1.333
C6-F8: 1.327
C6-F9: 1.341
C3-C10: 1.584
C10-C11: 1.533
C10-C12: 1.538
C12-Si13: 1.894
Si13-C14: 1.872
Si13-C15: 1.867
Si13-C16: 1.872
C10-C17: 1.521
C17:N18: 1.329
N18:C19: 1.325
C19-O20: 1.326
C19:N21: 1.333
N21:C22: 1.322
C22-Cl23: 1.716
C22:N24: 1.320
N24:C17: 1.341

angle: value (degrees)
C1-C2-C3: 115.9
C2-C3-S4: 111.0
C2-C3-O5: 105.8
C2-C3-C10: 111.4
S4-C3-O5: 115.1
S4-C3-C10: 108.1
O5-C3-C10: 105.2
C3-O5-C6: 125.6
O5-C6-F7: 114.4
O5-C6-F8: 106.9
O5-C6-F9: 113.5
F7-C6-F8: 107.7
F7-C6-F9: 106.8
F8-C6-F9: 107.3

CC[C@@H](SC)c1nccc(C#C[C@@H]2CCC[C@@]3(OC)C[C@H]23)n1:

bond: length (Å)
C1-C2: 1.523
C2-C3: 1.523
C3-S4: 1.823
S4-C5: 1.802
C3-C6: 1.504
C6:N7: 1.338
N7:C8: 1.332
C8:C9: 1.386
C9:C10: 1.393
C10-C11: 1.429
C11#C12: 1.209
C12-C13: 1.457
C13-C14: 1.579
C14-C15: 1.555
C15-C16: 1.570
C16-C17: 1.506
C17-O18: 1.411
O18-C19: 1.412
C17-C20: 1.513
C20-C21: 1.506
C10:N22: 1.344
N22:C6: 1.335
C21-C13: 1.515
C21-C17: 1.494

angle: value (degrees)
C1-C2-C3: 112.0
C2-C3-S4: 108.2
C2-C3-C6: 113.8
S4-C3-C6: 109.0
C3-S4-C5: 100.5
C3-C6-N7: 117.7
C3-C6-N22: 115.9
N7-C6-N22: 126.3
C6-N7-C8: 116.0
N7-C8-C9: 122.8
C8-C9-C10: 116.7
C9-C10-C11: 121.6
C9-C10-N22: 121.3
C11-C10-N22: 117.1